Conformers (computed, isolated molecules, atoms numbered as in the SMILES, hydrogens last, machine-learned potential, ±0.1 kcal/mol)

**CO/C(=C\[C@H]1CCOc2cnnnc21)n1ccnn1**

conformer,shape,relative energy (kcal/mol)
1,C1-O2-C3-C4 104°; C3-C4-C5-C6 136°; O2-C3-N15-C16 -20°,0.00
2,C1-O2-C3-C4 -113°; C3-C4-C5-C6 -105°; O2-C3-N15-C16 29°,0.39
3,C1-O2-C3-C4 110°; C3-C4-C5-C6 142°; O2-C3-N15-C16 -24°,0.72

**CO/C(=C/[C@H]1CNC[C@](F)([N+](=O)[O-])C1)C(C)=O**

conformer,shape,relative energy (kcal/mol)
1,C1-O2-C3-C4 0°; C3-C4-C5-C6 150°; C8-C9-N11-O12 -30°; O2-C3-C15-C16 17°; C4 on C5 equatorial; F10 on C9 equatorial; N11 on C9 axial,0.00
2,C1-O2-C3-C4 -1°; C3-C4-C5-C6 152°; C8-C9-N11-O12 -61°; O2-C3-C15-C16 14°; C4 on C5 axial; F10 on C9 axial; N11 on C9 equatorial,0.32
3,C1-O2-C3-C4 105°; C3-C4-C5-C6 91°; C8-C9-N11-O12 177°; O2-C3-C15-C16 -22°; C4 on C5 equatorial; F10 on C9 equatorial; N11 on C9 axial,3.42
4,C1-O2-C3-C4 -1°; C3-C4-C5-C6 -59°; C8-C9-N11-O12 111°; O2-C3-C15-C16 -1°,5.52
5,C1-O2-C3-C4 0°; C3-C4-C5-C6 154°; C8-C9-N11-O12 -58°; O2-C3-C15-C16 13°,5.77

**CO/C(=C/[C@H]1CNC[C@@](F)([N+](=O)[O-])C1)C(C)=O**

conformer,shape,relative energy (kcal/mol)
1,C1-O2-C3-C4 0°; C3-C4-C5-C6 148°; C8-C9-N11-O12 64°; O2-C3-C15-C16 17°; C4 on C5 equatorial; F10 on C9 axial; N11 on C9 equatorial,0.00
2,C1-O2-C3-C4 0°; C3-C4-C5-C6 -65°; C8-C9-N11-O12 63°; O2-C3-C15-C16 0°; C4 on C5 equatorial; F10 on C9 axial; N11 on C9 equatorial,2.92
3,C1-O2-C3-C4 103°; C3-C4-C5-C6 90°; C8-C9-N11-O12 -115°; O2-C3-C15-C16 -20°; C4 on C5 equatorial; F10 on C9 axial; N11 on C9 equatorial,3.27
4,C1-O2-C3-C4 106°; C3-C4-C5-C6 93°; C8-C9-N11-O12 -116°; O2-C3-C15-C16 -24°; C4 on C5 equatorial; F10 on C9 axial; N11 on C9 equatorial,3.28
5,C1-O2-C3-C4 -104°; C3-C4-C5-C6 145°; C8-C9-N11-O12 -114°; O2-C3-C15-C16 22°; C4 on C5 equatorial; F10 on C9 axial; N11 on C9 equatorial,3.76

**CO/C(=C\[C@H]1CNC[C@](F)([N+](=O)[O-])C1)C(C)=O**

conformer,shape,relative energy (kcal/mol)
1,C1-O2-C3-C4 88°; C3-C4-C5-C6 121°; C8-C9-N11-O12 -177°; O2-C3-C15-C16 -5°; C4 on C5 equatorial; F10 on C9 equatorial; N11 on C9 axial,0.00
2,C1-O2-C3-C4 -127°; C3-C4-C5-C6 130°; C8-C9-N11-O12 -12°; O2-C3-C15-C16 -177°; C4 on C5 equatorial; F10 on C9 equatorial; N11 on C9 axial,0.35
3,C1-O2-C3-C4 -90°; C3-C4-C5-C6 117°; C8-C9-N11-O12 -14°; O2-C3-C15-C16 6°; C4 on C5 equatorial; F10 on C9 equatorial; N11 on C9 axial,0.66
4,C1-O2-C3-C4 118°; C3-C4-C5-C6 1°; C8-C9-N11-O12 -64°; O2-C3-C15-C16 -179°; C4 on C5 axial; F10 on C9 axial; N11 on C9 equatorial,1.29
5,C1-O2-C3-C4 -101°; C3-C4-C5-C6 132°; C8-C9-N11-O12 115°; O2-C3-C15-C16 15°; C4 on C5 axial; F10 on C9 axial; N11 on C9 equatorial,1.89

**CO/C(=C\[C@H]1CNC[C@@](F)([N+](=O)[O-])C1)C(C)=O**

conformer,shape,relative energy (kcal/mol)
1,C1-O2-C3-C4 126°; C3-C4-C5-C6 94°; C8-C9-N11-O12 -115°; O2-C3-C15-C16 177°; C4 on C5 equatorial; F10 on C9 axial; N11 on C9 equatorial,0.00
2,C1-O2-C3-C4 -135°; C3-C4-C5-C6 84°; C8-C9-N11-O12 -112°; O2-C3-C15-C16 -174°; C4 on C5 equatorial; F10 on C9 axial; N11 on C9 equatorial,0.48
3,C1-O2-C3-C4 91°; C3-C4-C5-C6 116°; C8-C9-N11-O12 64°; O2-C3-C15-C16 -6°; C4 on C5 equatorial; F10 on C9 axial; N11 on C9 equatorial,0.56
4,C1-O2-C3-C4 137°; C3-C4-C5-C6 -62°; C8-C9-N11-O12 61°; O2-C3-C15-C16 175°; C4 on C5 equatorial; F10 on C9 axial; N11 on C9 equatorial,1.07
5,C1-O2-C3-C4 15°; C3-C4-C5-C6 127°; C8-C9-N11-O12 63°; O2-C3-C15-C16 2°; C4 on C5 equatorial; F10 on C9 axial; N11 on C9 equatorial,1.59

**CO/C(=C/CN(/C=N/O)C(=O)c1ncncn1)[C@H]1CO[C@H](NN)C1**

conformer,shape,relative energy (kcal/mol)
1,C1-O2-C3-C4 -1°; C3-C4-C5-N6 -108°; C4-C5-N6-C7 -84°; C5-N6-C7-N8 3°; C7-N8-O9-H32 -180°,0.00
2,C1-O2-C3-C4 0°; C3-C4-C5-N6 64°; C4-C5-N6-C7 -127°; C5-N6-C7-N8 -6°; C7-N8-O9-H32 172°,0.29
3,C1-O2-C3-C4 1°; C3-C4-C5-N6 87°; C4-C5-N6-C7 -92°; C5-N6-C7-N8 132°; C7-N8-O9-H32 177°,1.48
4,C1-O2-C3-C4 -1°; C3-C4-C5-N6 58°; C4-C5-N6-C7 -131°; C5-N6-C7-N8 6°; C7-N8-O9-H32 -179°,3.77
5,C1-O2-C3-C4 -3°; C3-C4-C5-N6 -76°; C4-C5-N6-C7 129°; C5-N6-C7-N8 141°; C7-N8-O9-H32 174°,5.83